Electron affinities of radicals, calculated (isolated molecules, 298.15 K, from a machine-learned potential, ±3 kJ/mol)

radical: anion | electron affinity (kJ/mol)
CC(=O)N(c1cnncn1)S(=O)(=O)c1ccccc1N[NH]: CC(=O)N(c1cnncn1)S(=O)(=O)c1ccccc1N[NH-] | 163.8
CC(=O)N(CC=NO)c1cc(N(C[NH])C2CCCC2)ncc1C: CC(=O)N(CC=NO)c1cc(N(C[NH-])C2CCCC2)ncc1C | 174.8
CC(=O)N(O)C(F)(F)c1nnc(C[NH])n1C(F)F: CC(=O)N(O)C(F)(F)c1nnc(C[NH-])n1C(F)F | 208.9
[CH2]C(=O)N(CCO)C1CSCN1: [CH2-]C(=O)N(CCO)C1CSCN1 | 215.9
[CH2]C(=O)N(CC=NO)c1cc(N(CN)C2CCCC2)ncc1C: [CH2-]C(=O)N(CC=NO)c1cc(N(CN)C2CCCC2)ncc1C | 217.5
CC(=O)N(CC=N[O])c1cc(N(CN)C2CCCC2)ncc1C: CC(=O)N(CC=N[O-])c1cc(N(CN)C2CCCC2)ncc1C | 222.6
CC(=O)N(c1cnncn1)S(=O)(=O)c1ccccc1[N]N: CC(=O)N(c1cnncn1)S(=O)(=O)c1ccccc1[N-]N | 230.8
CC(=O)N(CCO)C1CSC[N]1: CC(=O)N(CCO)C1CSC[N-]1 | 238.7
[CH2]C(=O)N(CO)c1nnnc2cccnc12: [CH2-]C(=O)N(CO)c1nnnc2cccnc12 | 251.8
CC(=O)N([O])C(F)(F)c1nnc(CN)n1C(F)F: CC(=O)N([O-])C(F)(F)c1nnc(CN)n1C(F)F | 253.5
CC(=O)N(CC[O])C1CSCN1: CC(=O)N(CC[O-])C1CSCN1 | 282.4
[CH2]C(=O)N(CO)c1cc(Sc2ncn[nH]2)ns1: [CH2-]C(=O)N(CO)c1cc(Sc2ncn[nH]2)ns1 | 290.3
[CH2]C(=O)N(O)C(F)(F)c1nnc(CN)n1C(F)F: [CH2-]C(=O)N(O)C(F)(F)c1nnc(CN)n1C(F)F | 293.9
[CH2]C(=O)N(c1cnncn1)S(=O)(=O)c1ccccc1NN: [CH2-]C(=O)N(c1cnncn1)S(=O)(=O)c1ccccc1NN | 310.4
CC(=O)N(CO)c1cc(SC2=NC=N[N]2)ns1: CC(=O)N(CO)c1cc(Sc2ncn[n-]2)ns1 | 366.4